Isomers (computed, isolated molecules, 298.15 K, ±1.2 kJ/mol):

C6H8ClNO

| isomer | enthalpy above the lowest of these (kJ/mol) |
| --- | --- |
| N#CC/C=C/[C@@H](O)CCl | 0 |
| N#CC/C=C\[C@@H](O)CCl | 12 |

C6H6N2

| isomer | enthalpy above the lowest of these (kJ/mol) |
| --- | --- |
| N#CC1C=CNC=C1 | 0 |
| c1ncc2c(n1)CC2 | 15 |
| C#Cc1nc(C)c[nH]1 | 44 |
| C=Cc1ccnnc1 | 54 |
| C#C/C=N\CCC#N | 145 |